## Conformers, computed (isolated molecules, atoms numbered as in the SMILES, hydrogens last, ±0.4 kJ/mol)

### CC[C@@H]1CCCC[C@@H]1C

{"conformer": "1", "shape": "C1-C2-C3-C4 -176°; C2 on C3 equatorial; C9 on C8 axial", "energy_above_the_lowest_kj_per_mol": 0.00}
{"conformer": "2", "shape": "C1-C2-C3-C4 -58°; C2 on C3 axial; C9 on C8 equatorial", "energy_above_the_lowest_kj_per_mol": 2.10}
{"conformer": "3", "shape": "C1-C2-C3-C4 -137°; C2 on C3 axial; C9 on C8 equatorial", "energy_above_the_lowest_kj_per_mol": 7.06}
{"conformer": "4", "shape": "C1-C2-C3-C4 39°; C2 on C3 equatorial; C9 on C8 axial", "energy_above_the_lowest_kj_per_mol": 11.72}
{"conformer": "5", "shape": "C1-C2-C3-C4 66°; C2 on C3 axial; C9 on C8 equatorial", "energy_above_the_lowest_kj_per_mol": 17.86}

### CC[C@@H]1CCCC[C@@H]1C#N

{"conformer": "1", "shape": "C1-C2-C3-C4 -178°; C2 on C3 equatorial; C9 on C8 axial", "energy_above_the_lowest_kj_per_mol": 0.00}
{"conformer": "2", "shape": "C1-C2-C3-C4 47°; C2 on C3 equatorial; C9 on C8 axial", "energy_above_the_lowest_kj_per_mol": 10.27}
{"conformer": "3", "shape": "C1-C2-C3-C4 73°; C2 on C3 axial; C9 on C8 equatorial", "energy_above_the_lowest_kj_per_mol": 24.56}
{"conformer": "4", "shape": "C1-C2-C3-C4 -61°", "energy_above_the_lowest_kj_per_mol": 26.26}
{"conformer": "5", "shape": "C1-C2-C3-C4 -71°", "energy_above_the_lowest_kj_per_mol": 28.80}

### CC[C@@H]1CCCC[C@H]1C#N

{"conformer": "1", "shape": "C1-C2-C3-C4 -62°; C2 on C3 equatorial; C9 on C8 equatorial", "energy_above_the_lowest_kj_per_mol": 0.00}
{"conformer": "2", "shape": "C1-C2-C3-C4 66°; C2 on C3 equatorial; C9 on C8 equatorial", "energy_above_the_lowest_kj_per_mol": 1.83}
{"conformer": "3", "shape": "C1-C2-C3-C4 -147°; C2 on C3 equatorial; C9 on C8 equatorial", "energy_above_the_lowest_kj_per_mol": 6.79}
{"conformer": "4", "shape": "C1-C2-C3-C4 -69°", "energy_above_the_lowest_kj_per_mol": 23.59}
{"conformer": "5", "shape": "C1-C2-C3-C4 -72°", "energy_above_the_lowest_kj_per_mol": 24.64}